Calculated reaction enthalpies from bond strengths (gas phase, 298.15 K, bond dissociation enthalpies in kcal/mol, machine-learned potential, ±0.6 kcal/mol)

O=C(O)c1ccc2ccc([N+](=O)[O-])nc2c1 + water (O) → O=C(O)c1ccc2ccc(O)nc2c1 + O=[NH+][O-]; broken C-N in O=C(O)c1ccc2ccc([N+](=O)[O-])nc2c1 65.0, O-H in water (O) 118.6; formed C-O in O=C(O)c1ccc2ccc(O)nc2c1 115.3, N-H in O=[NH+][O-] 70.4; ΔH 183.6 - 185.7 = -2.1 kcal/mol